# Conformers of CC(=O)c1cnc(C(=O)[C@@]2(N(C)C)CS[C@@H](O)[C@@H]3OCC[C@@H]32)cn1 (computed, gas phase, atoms numbered as in the SMILES, hydrogens last, ±0.1 kcal/mol)

{"conformer": "1", "shape": "C1-C2-C4-C5 -180°; N6-C7-C8-O9 -152°; C7-C8-C10-N11 -96°; C8-C10-N11-C12 69°; S15-C16-O17-H38 164°; C8 on C10 axial; N11 on C10 equatorial; O17 on C16 equatorial; O19 on C18 equatorial; C21 on C22 axial", "delta_e_kcal_per_mol": 0.00}
{"conformer": "2", "shape": "C1-C2-C4-C5 -179°; N6-C7-C8-O9 -150°; C7-C8-C10-N11 -98°; C8-C10-N11-C12 69°; S15-C16-O17-H38 164°; C8 on C10 axial; N11 on C10 equatorial; O17 on C16 equatorial; O19 on C18 equatorial; C21 on C22 axial", "delta_e_kcal_per_mol": 0.02}
{"conformer": "3", "shape": "C1-C2-C4-C5 -179°; N6-C7-C8-O9 171°; C7-C8-C10-N11 -62°; C8-C10-N11-C12 -73°; S15-C16-O17-H38 165°; C8 on C10 axial; N11 on C10 equatorial; O17 on C16 equatorial; O19 on C18 equatorial; C21 on C22 axial", "delta_e_kcal_per_mol": 0.70}
{"conformer": "4", "shape": "C1-C2-C4-C5 -179°; N6-C7-C8-O9 134°; C7-C8-C10-N11 111°; C8-C10-N11-C12 68°; S15-C16-O17-H38 164°", "delta_e_kcal_per_mol": 0.92}